Calculated heats of reaction (gas phase, 298.15 K, ±3 kJ/mol):

reaction                                                         type                                                   reaction enthalpy (kJ/mol)
COC(=O)C1CC(=O)N(C=O)C1 + ClCl → COC(=O)C1CC(=O)N(C=O)C1Cl + Cl  chlorination of a saturated carbon                     -122
COC(=O)C1CC(=O)N(C=O)C1 + C → CC1CC(=O)N(C=O)C1 + COC=O          exchange of groups with methane                        30
COC(=O)C1CC(=O)N(C=O)C1 + O → CO + O=CN1CC(C(=O)O)CC1=O          hydrolysis of the C(=O)-O bond                         23
COC(=O)C1CC(=O)N(C=O)C1 + OO → COC(=O)C1CC(=O)N(C(=O)O)C1 + O    oxidation of the C(=O)-H group with hydrogen peroxide  -357
COC(=O)C1CC(=O)N(C=O)C1 + ClCl → COC(=O)C1CN(C=O)C(=O)C1Cl + Cl  chlorination of a saturated carbon                     -106